Conformers (computed, isolated molecules, atoms numbered as in the SMILES, hydrogens last, ±0.4 kJ/mol):

COC[C@](C)(COCCC(=O)[C@@H]1CC[C@H]2CCC[C@H]21)C1COC1

conformer: shape, ΔE (kJ/mol)
1: C1-O2-C3-C4 178°; O2-C3-C4-C5 56°; C3-C4-C6-O7 -64°; C4-C6-O7-C8 -168°; C6-O7-C8-C9 162°, 0.00
2: C1-O2-C3-C4 -177°; O2-C3-C4-C5 -176°; C3-C4-C6-O7 65°; C4-C6-O7-C8 -178°; C6-O7-C8-C9 -87°, 6.12
3: C1-O2-C3-C4 180°; O2-C3-C4-C5 -68°; C3-C4-C6-O7 58°; C4-C6-O7-C8 177°; C6-O7-C8-C9 -178°, 7.92
4: C1-O2-C3-C4 -180°; O2-C3-C4-C5 63°; C3-C4-C6-O7 -169°; C4-C6-O7-C8 -174°; C6-O7-C8-C9 85°, 10.86
5: C1-O2-C3-C4 175°; O2-C3-C4-C5 55°; C3-C4-C6-O7 -64°; C4-C6-O7-C8 174°; C6-O7-C8-C9 77°, 13.46

COC[C@](C)(CS(N)(=O)=O)[C@H]1OC[C@H]1C(C)C

1: C1-O2-C3-C4 -171°; O2-C3-C4-C5 -175°; C3-C4-C6-S7 -158°; C4-C6-S7-N8 -53°; C6-S7-N8-H28 89°; hydrogen bond N8-H···O12 2.07 Å, 0.00
2: C1-O2-C3-C4 -165°; O2-C3-C4-C5 -167°; C3-C4-C6-S7 -45°; C4-C6-S7-N8 -176°; C6-S7-N8-H28 -124°, 0.21
3: C1-O2-C3-C4 -178°; O2-C3-C4-C5 61°; C3-C4-C6-S7 173°; C4-C6-S7-N8 -77°; C6-S7-N8-H28 -116°, 3.91
4: C1-O2-C3-C4 169°; O2-C3-C4-C5 69°; C3-C4-C6-S7 -58°; C4-C6-S7-N8 -80°; C6-S7-N8-H28 -96°, 4.36
5: C1-O2-C3-C4 -179°; O2-C3-C4-C5 -44°; C3-C4-C6-S7 -45°; C4-C6-S7-N8 -172°; C6-S7-N8-H28 -124°, 5.15

COC[C@](C)(CS(N)(=O)=O)[C@H]1OC[C@@H]1C(C)C

1: C1-O2-C3-C4 -168°; O2-C3-C4-C5 177°; C3-C4-C6-S7 64°; C4-C6-S7-N8 -176°; C6-S7-N8-H28 114°, 0.00
2: C1-O2-C3-C4 168°; O2-C3-C4-C5 46°; C3-C4-C6-S7 38°; C4-C6-S7-N8 55°; C6-S7-N8-H28 147°; hydrogen bond N8-H···O2 2.09 Å, 8.25
3: C1-O2-C3-C4 -171°; O2-C3-C4-C5 178°; C3-C4-C6-S7 68°; C4-C6-S7-N8 -173°; C6-S7-N8-H28 112°, 8.71
4: C1-O2-C3-C4 -177°; O2-C3-C4-C5 -53°; C3-C4-C6-S7 -47°; C4-C6-S7-N8 77°; C6-S7-N8-H28 111°, 11.92
5: C1-O2-C3-C4 -176°; O2-C3-C4-C5 -176°; C3-C4-C6-S7 73°; C4-C6-S7-N8 78°; C6-S7-N8-H28 114°, 12.03

COC[C@](C)(c1cc(C(C)(C)C)cnn1)[C@H](CCO)OC

1: C1-O2-C3-C4 179°; O2-C3-C4-C5 -63°; C3-C4-C6-C7 -61°; C7-C8-C9-C10 -115°; C3-C4-C16-C17 178°; hydrogen bond O19-H···O20 1.94 Å, 0.00
2: C1-O2-C3-C4 179°; O2-C3-C4-C5 -60°; C3-C4-C6-C7 -66°; C7-C8-C9-C10 179°; C3-C4-C16-C17 171°, 4.57
3: C1-O2-C3-C4 -180°; O2-C3-C4-C5 -48°; C3-C4-C6-C7 149°; C7-C8-C9-C10 -2°; C3-C4-C16-C17 -60°, 12.27
4: C1-O2-C3-C4 180°; O2-C3-C4-C5 -172°; C3-C4-C6-C7 -66°; C7-C8-C9-C10 -178°; C3-C4-C16-C17 -43°, 14.05
5: C1-O2-C3-C4 166°; O2-C3-C4-C5 57°; C3-C4-C6-C7 145°; C7-C8-C9-C10 119°; C3-C4-C16-C17 171°, 19.10

COC[C@](C)(c1cnccc1/C=N/O)[C@H](Cl)OC(F)(F)F

1: C1-O2-C3-C4 179°; O2-C3-C4-C5 59°; C3-C4-C6-C7 -13°; C10-C11-C12-N13 -126°; C12-N13-O14-H34 180°, 0.00
2: C1-O2-C3-C4 180°; O2-C3-C4-C5 50°; C3-C4-C6-C7 7°; C10-C11-C12-N13 -35°; C12-N13-O14-H34 178°, 1.18
3: C1-O2-C3-C4 174°; O2-C3-C4-C5 66°; C3-C4-C6-C7 144°; C10-C11-C12-N13 -49°; C12-N13-O14-H34 -179°, 3.41
4: C1-O2-C3-C4 -179°; O2-C3-C4-C5 69°; C3-C4-C6-C7 -29°; C10-C11-C12-N13 42°; C12-N13-O14-H34 -179°, 3.82

COC[C@](C)(c1cnccc1/C=N\O)[C@@H](Cl)OC(F)(F)F

1: C1-O2-C3-C4 178°; O2-C3-C4-C5 70°; C3-C4-C6-C7 153°; C10-C11-C12-N13 -59°; C12-N13-O14-H34 180°, 0.00
2: C1-O2-C3-C4 175°; O2-C3-C4-C5 63°; C3-C4-C6-C7 109°; C10-C11-C12-N13 -80°; C12-N13-O14-H34 178°, 0.31
3: C1-O2-C3-C4 -175°; O2-C3-C4-C5 -55°; C3-C4-C6-C7 159°; C10-C11-C12-N13 -72°; C12-N13-O14-H34 180°, 0.85